## Bonds broken and formed, calculated (gas phase, 298.15 K, bond dissociation enthalpies in kcal/mol, ±0.5 kcal/mol)

O=Cc1ccc(C(=O)O)cc1 + hydrogen fluoride (F) -> O=C(O)c1ccc(F)cc1 + formaldehyde (C=O): ΔH 19.6 kcal/mol
  broken: C-C in O=Cc1ccc(C(=O)O)cc1 98.2, F-H in hydrogen fluoride (F) 136.3
  formed: C-F in O=C(O)c1ccc(F)cc1 126.8, C-H in formaldehyde (C=O) 88.1